Relaxed molecules: calculated positions (Å); atoms in no particular order

atom x y z
H1 0.341 0.511 -1.785
C2 -0.102 0.657 0.302
H3 3.721 -3.054 -0.331
H4 1.450 0.131 1.742
C5 1.109 -0.083 0.736
H6 -2.863 2.163 1.607
C7 -0.997 1.131 1.261
H8 3.523 -4.390 0.817
H9 0.670 -1.895 -0.450
C10 2.998 -3.639 0.231
H11 -1.753 1.692 -2.486
S12 2.099 -2.600 1.401
H13 3.052 -0.327 0.166
N14 2.140 -0.342 -0.280
C15 -2.157 1.791 0.882
C16 -0.371 0.861 -1.051
H17 -0.786 0.982 2.311
C18 -2.400 1.971 -0.470
O19 -4.396 3.026 -0.005
C20 1.368 -1.466 0.257
H21 2.309 -4.135 -0.447
O22 -3.805 2.833 -2.080
C23 -1.525 1.521 -1.447
N24 -3.626 2.663 -0.883

Bonds of each atom but hydrogen, with their lengths:
C2: C5 1.484, C7 1.395, C16 1.394
C5: C2 1.484, H4 1.084, N14 1.470, C20 1.486
C7: C2 1.395, C15 1.387, H17 1.081
C10: H3 1.087, H8 1.088, S12 1.805, H21 1.086
S12: C10 1.805, C20 1.769
N14: C5 1.470, H13 1.015, C20 1.466
C15: H6 1.078, C7 1.387, C18 1.385
C16: H1 1.081, C2 1.394, C23 1.387
C18: C15 1.385, C23 1.387, N24 1.467
O19: N24 1.223
C20: C5 1.486, H9 1.082, S12 1.769, N14 1.466
O22: N24 1.222
C23: H11 1.077, C16 1.387, C18 1.387
N24: C18 1.467, O19 1.223, O22 1.222

Double bond: O22=N24
Aromatic bonds: C2:C7, C2:C16, C7:C15, C15:C18, C16:C23, C18:C23

SMILES: CS[C@@H]1N[C@H]1c1ccc([N+](=O)[O-])cc1

Atoms in the order of the SMILES: C10, S12, C20, N14, C5, C2, C7, C15, C18, N24, O22, O19, C23, C16


atom x y z
C1 -0.112 1.164 0.366
C2 0.084 0.500 -0.625
H3 1.464 1.034 2.762
C4 -0.646 -1.474 -1.924
H5 0.203 0.290 -2.715
H6 -0.061 0.154 3.057
H7 0.275 1.671 3.920
F8 -0.369 -2.192 -3.020
F9 -0.558 -2.293 -0.876
C10 0.406 1.130 2.985
F11 -1.912 -1.070 -2.019
S12 -0.414 2.123 1.715
H13 1.323 -0.725 -1.812
C14 0.315 -0.311 -1.813

Bonds of each atom but hydrogen, with their lengths:
C1: C2 1.209, S12 1.682
C2: C1 1.209, C14 1.457
C4: F8 1.339, F9 1.333, F11 1.332, C14 1.513
F8: C4 1.339
F9: C4 1.333
C10: H3 1.085, H6 1.084, H7 1.088, S12 1.809
F11: C4 1.332
S12: C1 1.682, C10 1.809
C14: C2 1.457, C4 1.513, H5 1.090, H13 1.090

Triple bond: C1#C2

SMILES: CSC#CCC(F)(F)F

Atoms in the order of the SMILES: C10, S12, C1, C2, C14, C4, F9, F8, F11